Electron affinities of radicals (calculated, isolated molecules, 298.15 K, from a machine-learned potential, ±2 kJ/mol)

radical: anion | electron affinity (kJ/mol)
c1cnc(CC2CCCC[N]C2)cn1: c1cnc(CC2CCCC[N-]C2)cn1 | 107.4
CC[C](C#N)NC(=O)c1ccccc1: CC[C-](C#N)NC(=O)c1ccccc1 | 165.6
[CH2]C(=O)c1nccc(-c2ccccc2)n1: [CH2-]C(=O)c1nccc(-c2ccccc2)n1 | 197.9
C#CCP(C)n1ncnc1SCNC([CH2])=O: C#CCP(C)n1ncnc1SCNC([CH2-])=O | 198.3
C#CCOCOC([CH2])=O: C#CCOCOC([CH2-])=O | 208.1
[CH2]C(=O)Oc1cc(Cl)cc(Cc2ccccc2)c1: [CH2-]C(=O)Oc1cc(Cl)cc(Cc2ccccc2)c1 | 237.0
CCNC(=O)OC[S]: CCNC(=O)OC[S-] | 257.9
CC[N]C(=O)OCS: CC[N-]C(=O)OCS | 285.1
C#CCP(C)n1ncnc1SC[N]C(C)=O: C#CCP(C)n1ncnc1SC[N-]C(C)=O | 321.4
COC(=O)c1ccc2c(c1)[N]C(C1CC1)=N2: COC(=O)c1ccc2nc(C3CC3)[n-]c2c1 | 325.1
[C]#CCOCOC(C)=O: [C-]#CCOCOC(C)=O | 325.2
[C]#CCP(C)n1ncnc1SCNC(C)=O: [C-]#CCP(C)n1ncnc1SCNC(C)=O | 335.2
CCC(C#N)[N]C(=O)c1ccccc1: CCC(C#N)[N-]C(=O)c1ccccc1 | 346.5